Geometry (calculated, gas phase, Å, at the energy minimum):

48
C16H24N2O5S
H -1.55 0.29 2.64
H -2.15 -1.49 4.20
C 0.65 -3.37 -0.11
C 0.39 2.69 -0.75
H 1.48 -1.02 -0.57
H -1.54 5.45 -2.69
H 0.16 -4.78 -3.66
C 1.65 -4.12 -0.70
H -0.22 3.97 1.38
O 1.17 2.86 -3.04
C 0.54 0.33 0.89
C 1.32 3.19 0.34
C -0.55 -3.11 -0.80
H -2.60 5.25 -1.29
N 0.60 3.41 1.58
H 1.78 4.10 -0.08
H 2.12 2.47 0.50
H -2.28 2.77 -1.43
H -1.63 -3.43 -2.60
C -2.24 4.78 -2.21
C -0.85 -0.54 2.79
C -1.61 -1.76 3.29
C 1.03 -1.61 1.49
H -0.41 -3.22 2.82
O -1.56 -2.39 -0.27
H -0.12 -0.23 3.55
H -2.34 -2.07 2.54
O -0.74 -2.83 3.63
H 0.87 1.07 1.62
H -1.19 3.00 -2.81
H 2.67 -0.36 0.60
C -1.58 3.46 -1.91
C -0.70 -3.63 -2.08
O -0.50 3.73 -1.00
H 2.27 -5.22 -2.43
N -0.19 -0.79 1.52
S -0.53 1.13 -0.32
C 1.23 2.31 -1.97
H 1.17 3.95 2.22
H 1.92 1.47 -1.77
H 1.55 -1.60 2.45
H 2.55 -4.30 -0.13
H -1.20 -1.79 0.42
H -3.09 4.63 -2.87
C 1.63 -0.66 0.45
O 0.83 -2.98 1.21
C 0.30 -4.39 -2.67
C 1.49 -4.63 -1.98
SMILES: CCO[C@@](C=O)(CN)S[C@@H]1C[C@H](Oc2ccccc2O)N1CCO

34
C11H14N6O3
C 0.86 -0.45 -0.39
C -1.06 0.14 3.84
C 3.36 -0.81 -0.05
H -2.33 -1.49 0.78
H -0.09 1.35 0.27
N -2.44 -0.93 -0.04
C -0.31 0.28 0.26
C -0.94 0.77 2.48
C -1.59 0.02 -0.46
H -3.27 2.10 -4.75
H 0.88 -0.27 -1.46
N 4.56 -2.37 -0.71
C 4.69 -0.58 0.33
C -1.55 1.63 -2.37
H -0.28 1.64 2.50
H 5.12 0.24 0.88
O 2.28 1.07 0.81
H -0.63 2.06 -1.99
H -1.43 0.86 4.56
H 0.76 -1.52 -0.25
C -3.37 -0.17 -1.78
H 4.83 -3.24 -1.15
O -3.12 1.60 -3.94
O -0.40 -0.20 1.59
H -4.10 -0.05 -2.55
N -1.93 2.18 -3.47
N 5.44 -1.59 -0.10
N 3.31 -1.97 -0.72
H -1.92 1.09 2.12
H -1.74 -0.71 3.82
N -3.53 -1.06 -0.82
H -0.08 -0.21 4.18
C -2.16 0.56 -1.61
C 2.18 0.03 0.19
SMILES: CCO[C@@H](CC(=O)c1cn[nH]n1)c1[nH]ncc1/C=N\O

43
C14H19BN4O5
H 2.91 3.40 0.13
H -2.78 2.21 -1.30
C -0.81 3.30 2.78
H -0.49 -0.85 -2.80
B -1.64 -1.16 0.87
O -2.60 2.47 1.42
H 1.95 1.99 -1.69
O 2.05 0.91 0.07
H -0.17 -5.62 -2.85
C 1.22 -0.16 -0.38
H 4.05 3.23 -1.20
H 0.83 -0.36 1.71
O -2.62 -1.48 -0.02
H -3.42 -0.95 0.06
H -0.25 -2.49 1.80
C -0.83 1.46 -0.49
H -2.47 0.41 1.77
H 0.49 2.18 0.88
H 1.75 -0.75 -1.12
C 2.69 1.58 -1.00
C -0.69 -0.06 -2.10
C -0.03 0.38 -1.00
N -0.49 2.21 0.64
H 3.31 0.87 -1.55
O -1.77 -0.24 1.87
H -1.06 2.69 3.64
C -1.16 -4.09 -0.20
C 3.53 2.69 -0.41
H 1.87 -1.61 1.05
C -1.39 2.63 1.56
O -1.84 0.64 -2.29
C 0.96 -1.03 0.86
C -0.21 -4.88 -2.06
C -1.92 1.57 -1.30
C -0.26 -1.96 0.83
H -1.29 4.27 2.91
H 4.28 2.29 0.27
H -1.90 -4.16 0.58
C -0.23 -3.03 -0.22
N 0.68 -3.91 -2.14
H 0.26 3.42 2.72
N -1.15 -5.03 -1.12
N 0.67 -2.96 -1.18
SMILES: CCO[C@@H](C[C@@H](B(O)O)c1cncnn1)c1cocc1NC(C)=O

43
C14H19BN4O5
H -4.08 -1.10 -2.43
H 0.16 0.55 1.11
C -0.32 -1.95 0.63
O 1.76 1.67 -1.00
N -1.62 4.90 1.34
C -3.65 -2.07 -2.16
C -0.74 0.50 0.49
H -3.76 -2.74 -3.00
C 1.02 -3.29 1.83
H 5.19 -1.22 -0.12
N 0.65 4.29 1.72
C -0.41 5.07 1.89
O -0.26 -3.73 1.97
H 1.94 -0.62 0.01
C -0.78 -0.83 -0.25
H -1.63 -1.50 -2.65
H 3.98 0.07 -0.25
H -1.75 -2.87 -1.53
C -0.75 1.72 -0.46
C 1.04 -2.20 1.01
B 0.48 1.57 -1.45
H 1.79 -3.84 2.34
H -0.27 5.93 2.53
H -1.59 0.53 1.17
O 0.25 1.21 -2.75
C -2.19 -1.91 -1.81
N 0.51 3.22 0.94
C 3.42 -1.66 0.95
O -2.10 -1.01 -0.71
H -4.21 -2.47 -1.32
N 2.12 -1.42 0.59
H -2.70 3.65 0.10
O 3.73 -2.60 1.66
C -1.06 -2.90 1.25
C -0.66 2.97 0.36
C 4.42 -0.67 0.41
H 4.89 -0.17 1.25
H 1.07 1.13 -3.25
H -2.11 -3.11 1.26
C -1.74 3.84 0.57
H -0.11 -0.79 -1.12
H -1.69 1.72 -1.02
H 1.76 2.12 -0.13
SMILES: CCO[C@@H](C[C@H](B(O)O)c1cncnn1)c1cocc1NC(C)=O

24
C7H12N2O3
N -1.67 -3.02 -0.22
H 2.39 1.77 -0.69
C -1.05 -1.85 -0.58
H -0.46 0.54 -0.77
H -1.19 1.80 0.96
C -0.56 1.24 1.66
O -0.28 -1.23 0.29
H 0.47 2.98 2.39
C 1.57 -0.22 -0.93
H 2.27 -0.70 -0.25
C 2.15 1.07 -1.49
H 3.06 0.87 -2.05
H 1.44 1.55 -2.17
H -0.95 2.51 3.34
H -2.96 -4.14 -1.48
N -1.29 -1.43 -1.80
H 0.55 1.57 3.47
H -1.14 0.40 2.05
C -2.32 -3.29 -1.30
C -0.09 2.13 2.78
O -2.17 -2.42 -2.29
C 0.30 0.04 -0.16
H 1.34 -0.92 -1.73
O 0.59 0.76 0.98
SMILES: CCO[C@@H](CC)Oc1ncon1

45
C13H23N5O4
O 1.25 2.30 -2.54
C 1.98 2.60 -1.35
H 1.61 3.84 0.36
H 0.20 -3.92 4.05
H 1.71 1.61 -3.01
O 0.49 -3.29 -2.35
H -1.38 -2.98 2.35
H 1.59 -0.33 1.83
N -0.79 2.37 -0.02
H -2.71 3.59 -1.16
H -0.80 -5.20 3.36
H 2.83 1.65 0.36
H -0.71 -1.15 1.10
C 0.04 -2.26 -0.53
C 1.22 3.72 -0.65
C 0.98 0.62 -0.01
H 2.96 3.00 -1.62
H 2.25 -1.09 0.39
H -3.73 2.23 -1.26
C -0.02 -4.47 3.14
C -1.16 -2.45 -1.28
C 1.36 -0.61 0.80
C 0.24 -1.64 0.83
O 0.57 -2.60 1.80
H 2.83 0.66 -1.08
H 1.43 4.66 -1.17
C -0.48 -3.53 2.05
H -0.72 -4.08 1.14
H 0.87 -5.00 2.82
N -0.88 -3.07 -2.39
H -3.11 -2.25 -1.63
C 2.22 1.36 -0.50
N -2.44 -2.10 -0.89
H 0.66 2.18 1.45
C 0.07 1.54 0.81
H -0.63 3.60 -1.68
H -2.50 -1.16 -0.52
N 1.03 -2.77 -1.21
N -2.79 2.59 -1.19
C -1.99 1.83 -0.38
H 0.41 0.30 -0.89
C -0.30 3.59 -0.64
H -0.71 4.47 -0.14
O -2.34 0.70 -0.02
H -0.58 0.95 1.44
SMILES: CCO[C@@H](C[C@@H]1C[C@@H](O)CCN(C(N)=O)C1)c1nonc1N